Calculated positions (Å) and forces (kJ/mol/Å, ±0.9), one bond to hydrogen stretched or pressed. Atoms in the order of the SMILES, hydrogens last

| molecule | bond | relaxed length (Å) | length (Å) | force on H, away from its neighbour (kJ/mol/Å) | energy above the relaxed shape (kJ/mol) |
| --- | --- | --- | --- | --- | --- |
| COc1ccc(N(C(=O)O)C2CCC2)cc1 | C12–H25 | 1.090 | 1.199 | -254.4 | 15.4 |
| CC(=O)OCCOO | C6–H14 | 1.091 | 1.005 | 351.1 | 13.8 |
| C=CN[C@@H](C=C)c1ccc([N+](=O)[O-])cc1 | C14–H26 | 1.079 | 1.295 | -416.2 | 54.8 |
| C=CC[C@@H]1C(=O)N[C@@H]1c1ccc([N+](=O)[O-])cc1 | C16–H28 | 1.078 | 1.187 | -276.3 | 16.5 |
| Cc1ccc(NC(=S)NC2CCC2)cc1 | C12–H26 | 1.087 | 1.415 | -430.0 | 95.3 |
| C=CC[C@H]1C=C[C@H](CCl)C=C1 | C2–H14 | 1.085 | 0.955 | 629.9 | 36.1 |

COc1ccc(N(C(=O)O)C2CCC2)cc1

31
positions, forces
C 2.893 -1.617 -3.512 -1.5 0.9 1.6
O 2.606 -0.317 -3.032 0.6 -1.0 -1.3
C 1.903 -0.230 -1.874 -0.4 -1.0 1.2
C 1.446 -1.327 -1.148 1.1 0.5 -1.5
C 0.730 -1.119 0.029 -1.6 3.9 1.4
C 0.473 0.164 0.488 2.9 -1.7 -3.2
N -0.279 0.365 1.683 -1.1 -0.6 0.3
C 0.321 0.418 2.902 -0.8 0.5 1.4
O -0.243 0.580 3.963 -0.1 0.1 -0.6
O 1.663 0.267 2.810 1.1 -0.1 -0.6
C -1.720 0.513 1.608 5.7 -0.3 -12.6
C -2.342 1.591 0.699 118.2 24.1 -190.5
C -3.516 0.614 0.470 4.8 0.2 -4.6
C -2.568 -0.540 0.869 0.6 -3.1 1.1
C 0.938 1.256 -0.244 0.1 -1.2 3.4
C 1.648 1.064 -1.415 0.0 -1.7 -0.7
H 1.977 -2.173 -3.716 0.5 0.2 -0.3
H 3.446 -1.480 -4.434 0.6 0.7 -0.8
H 3.504 -2.172 -2.799 -0.2 -0.3 0.1
H 1.638 -2.335 -1.478 -0.1 -0.8 0.0
H 0.377 -1.964 0.602 -0.1 -1.0 0.4
H 1.975 0.326 3.719 -0.3 0.0 0.5
H -2.068 0.632 2.630 -0.8 2.7 1.7
H -2.543 2.567 1.137 5.5 1.3 -9.3
H -1.705 1.721 -0.308 -134.6 -27.3 214.2
H -4.303 0.755 1.209 0.6 1.7 0.0
H -3.956 0.582 -0.522 -1.4 -0.7 -0.5
H -2.961 -1.371 1.451 0.2 1.3 -1.1
H -2.039 -0.918 -0.006 -0.4 0.9 1.0
H 0.747 2.256 0.120 0.0 0.7 0.0
H 2.017 1.900 -1.991 0.7 1.2 -0.6

CC(=O)OCCOO

16
positions, forces
C -0.150 2.300 -1.157 -0.5 -0.6 -2.8
C -0.407 0.877 -0.770 -4.1 2.8 -0.2
O -1.502 0.405 -0.571 1.2 -0.1 -0.1
O 0.738 0.187 -0.693 3.0 -2.2 1.2
C 0.640 -1.190 -0.299 -7.2 -3.8 -1.4
C 0.773 -1.321 1.202 -282.5 -138.7 -101.6
O -0.221 -0.612 1.909 -8.5 -4.3 -1.0
O -1.477 -1.279 1.650 0.1 2.5 1.2
H 0.364 2.329 -2.115 -0.6 0.7 1.7
H -1.092 2.833 -1.218 0.9 -0.6 0.0
H 0.498 2.765 -0.417 0.3 0.0 1.0
H -0.301 -1.605 -0.649 0.6 0.2 -1.3
H 1.469 -1.695 -0.788 1.1 -0.1 -0.8
H 1.634 -0.907 1.513 301.6 144.1 107.5
H 0.755 -2.379 1.477 -4.8 0.0 -2.9
H -1.794 -0.745 0.902 -0.8 0.1 -0.3

C=CN[C@@H](C=C)c1ccc([N+](=O)[O-])cc1

27
positions, forces
C 2.828 -0.130 -1.008 2.1 -0.9 0.4
C 2.321 -1.341 -1.266 0.6 -2.5 -1.7
N 0.974 -1.689 -1.292 1.0 -1.2 0.0
C -0.023 -0.638 -1.342 1.5 1.0 -1.3
C -1.335 -1.231 -1.771 1.9 0.6 0.7
C -1.990 -0.857 -2.867 -3.6 -0.9 -1.3
C -0.197 0.038 0.007 -1.9 2.9 5.5
C -0.682 1.344 0.056 0.1 2.1 -4.7
C -0.888 1.981 1.270 1.2 -4.2 -3.1
C -0.606 1.282 2.435 4.4 -8.8 22.8
N -0.816 1.946 3.726 -1.2 -1.0 6.9
O -0.586 1.302 4.739 -2.4 8.4 1.9
O -1.209 3.104 3.712 0.9 -2.3 -1.7
C -0.127 -0.017 2.419 76.2 -182.1 318.3
C 0.077 -0.636 1.194 5.7 -10.9 11.3
H 2.214 0.732 -0.803 -0.9 1.3 0.1
H 3.899 -0.006 -0.975 -0.6 0.0 0.0
H 2.982 -2.180 -1.446 -1.6 1.9 0.6
H 0.772 -2.455 -1.912 -0.5 0.9 0.3
H 0.270 0.134 -2.067 -0.7 -0.6 0.4
H -1.742 -1.994 -1.117 -1.1 -0.6 0.6
H -2.939 -1.301 -3.131 1.2 0.8 -0.2
H -1.598 -0.092 -3.524 0.9 -0.1 0.1
H -0.896 1.870 -0.866 0.0 -0.8 1.3
H -1.255 2.993 1.329 -0.6 0.6 1.2
H 0.126 -0.619 3.537 -82.8 196.8 -357.3
H 0.471 -1.641 1.149 0.0 -0.4 -1.1

C=CC[C@@H]1C(=O)N[C@@H]1c1ccc([N+](=O)[O-])cc1

29
positions, forces
C 2.628 -0.319 -0.090 0.3 1.2 -1.3
C 2.334 0.580 -1.028 0.9 -0.3 0.7
C 1.353 1.697 -0.853 -3.1 -0.3 1.5
C 0.180 1.591 -1.814 0.7 -0.9 -1.6
C -0.881 2.696 -1.708 1.3 3.0 1.2
O -0.890 3.890 -1.832 -0.1 -2.1 -0.1
N -1.857 1.783 -1.401 2.4 -1.8 -0.2
C -1.003 0.601 -1.504 0.2 2.1 2.4
C -0.917 -0.251 -0.272 -0.1 -1.5 -1.7
C -1.147 0.277 0.998 -1.3 3.2 3.7
C -1.021 -0.519 2.129 -0.2 2.8 -2.5
C -0.666 -1.848 1.967 3.4 -12.4 1.5
N -0.533 -2.696 3.158 -0.8 -0.8 3.0
O -0.732 -2.177 4.247 0.6 -0.5 -2.0
O -0.231 -3.867 2.988 0.5 -1.2 3.6
C -0.441 -2.408 0.719 63.1 -244.2 -28.7
C -0.572 -1.596 -0.398 2.7 -9.8 -1.4
H 3.345 -1.106 -0.270 -0.2 -0.3 0.4
H 2.156 -0.287 0.884 -0.1 0.1 0.6
H 2.820 0.515 -1.996 0.2 -0.3 -0.5
H 0.998 1.724 0.178 0.4 -0.4 -0.7
H 1.837 2.656 -1.049 0.7 0.5 -0.2
H 0.533 1.484 -2.840 -0.4 0.1 0.4
H -2.856 1.880 -1.333 -2.4 0.2 -0.5
H -1.244 -0.025 -2.364 -0.3 -0.8 -1.0
H -1.431 1.315 1.102 0.6 -1.9 -0.3
H -1.194 -0.129 3.120 0.4 -0.8 -0.6
H -0.146 -3.554 0.631 -68.8 266.6 23.8
H -0.395 -2.012 -1.381 -0.5 0.7 0.6

Cc1ccc(NC(=S)NC2CCC2)cc1

31
positions, forces
C 0.353 3.707 3.177 1.1 0.5 0.4
C 0.664 2.849 1.985 1.6 -1.4 -1.9
C -0.306 2.598 1.013 -1.1 1.1 1.7
C -0.020 1.843 -0.116 -0.9 0.0 0.2
C 1.250 1.290 -0.283 -0.6 2.0 0.3
N 1.575 0.535 -1.432 -1.6 -2.8 -0.3
C 0.912 -0.552 -1.929 2.7 1.6 -2.5
S 1.457 -1.299 -3.316 -0.4 -0.1 1.8
N -0.167 -0.959 -1.237 -2.1 -3.8 -0.3
C -0.947 -2.117 -1.591 0.6 2.7 -1.4
C -0.495 -3.525 -1.148 -12.5 -9.2 -25.2
C -1.984 -3.843 -0.879 -147.1 -130.2 -286.8
C -2.246 -2.321 -0.797 -11.6 -10.5 -28.2
C 2.226 1.528 0.682 2.2 -1.0 0.5
C 1.934 2.307 1.795 -1.0 1.3 -0.4
H 1.080 3.552 3.972 -0.5 0.1 -0.5
H 0.371 4.763 2.908 0.2 -0.4 0.5
H -0.637 3.485 3.571 -1.0 0.0 1.0
H -1.298 3.018 1.131 2.0 -0.7 -0.5
H -0.771 1.696 -0.879 -0.3 0.0 -0.8
H 2.454 0.704 -1.888 0.4 0.1 -0.2
H -0.338 -0.545 -0.335 0.4 1.5 1.7
H -1.122 -2.100 -2.664 -1.4 -0.8 1.7
H 0.050 -4.123 -1.872 1.3 2.0 1.9
H 0.072 -3.467 -0.219 -3.9 -2.8 6.3
H -2.606 -4.410 -2.016 187.6 170.6 347.3
H -2.225 -4.440 -0.005 -15.3 -15.6 -23.7
H -3.168 -1.919 -1.211 2.4 0.6 1.9
H -2.128 -1.969 0.230 0.1 -5.2 5.4
H 3.210 1.096 0.558 -0.9 0.2 0.3
H 2.705 2.485 2.533 -0.4 0.1 0.0

C=CC[C@H]1C=C[C@H](CCl)C=C1

24
positions, forces
C 0.541 1.426 3.552 -8.0 -11.3 1.5
C 1.322 1.244 2.488 -388.9 -435.1 160.7
C 1.310 0.024 1.624 -8.5 -8.9 5.4
C 0.913 0.329 0.164 0.6 -1.5 -0.8
C 1.139 -0.873 -0.701 2.0 0.0 -0.5
C 0.196 -1.460 -1.438 1.7 -0.9 -0.9
C -1.215 -0.965 -1.524 -4.0 -2.6 -1.6
C -1.599 -0.602 -2.958 4.2 1.3 0.1
Cl -1.595 -2.033 -4.032 -0.1 0.4 0.4
C -1.448 0.233 -0.652 4.6 3.5 3.0
C -0.500 0.817 0.082 -4.8 -0.6 -1.5
H 0.591 2.331 4.140 1.1 0.3 -0.8
H -0.165 0.668 3.863 -1.3 1.1 2.1
H 1.933 1.934 2.238 403.7 454.5 -165.1
H 2.308 -0.424 1.615 0.1 -0.1 -0.4
H 0.623 -0.720 2.031 1.6 -1.1 -1.9
H 1.579 1.131 -0.180 0.3 1.3 -1.0
H 2.141 -1.287 -0.700 -1.0 0.3 0.3
H 0.442 -2.333 -2.030 -0.8 0.8 1.1
H -1.896 -1.768 -1.216 0.9 0.5 0.3
H -2.603 -0.191 -2.998 -1.7 0.2 -0.6
H -0.895 0.112 -3.377 -0.9 -1.2 0.5
H -2.454 0.638 -0.640 -0.8 -0.4 0.1
H -0.754 1.678 0.688 0.3 -0.7 -0.4